## Electron affinities of radicals (calculated, isolated molecules, 298.15 K, ±0.5 kcal/mol)

radical             anion                electron affinity (kcal/mol)
[NH]c1ccc[nH]1      [NH-]c1ccc[nH]1      21.5
NC1=CC=C[N]1        Nc1ccc[n-]1          34.8
CSCC(=O)O[CH]C=O    CSCC(=O)O[CH-]C=O    48.2
CS[CH]C(=O)OCC=O    CS[CH-]C(=O)OCC=O    49.4
[CH2]C(=O)OCC(=O)F  [CH2-]C(=O)OCC(=O)F  51.6
CC(=O)O[CH]C(=O)F   CC(=O)O[CH-]C(=O)F   53.6